# Calculated vibrations (gas phase, harmonic)

## CN(C)c1ccc(OS(=O)(=O)O)o1, C6H9NO5S

Harmonic vibrations (cm^-1): 25, 49, 63, 94, 153, 179, 211, 243, 271, 288, 340, 352, 385, 396, 451, 476, 539, 561, 586, 612, 625, 692, 734, 762, 826, 831, 886, 926, 1000, 1008, 1032, 1079, 1127, 1181, 1196, 1213, 1227, 1244, 1266, 1274, 1355, 1402, 1446, 1472, 1496, 1497, 1506, 1508, 1522, 1655, 1684, 2985, 2994, 3099, 3108, 3145, 3150, 3277, 3288, 3743
Zero-point energy: 4.447 eV
Entropy at 298.15 K (vibrations below 60 cm^-1 counted as 60): 471.2 J/(mol K)
Rotational constants (GHz): 1.692, 0.430, 0.375

## CC(=O)[C@H]1CCC[C@@H](C)CCC1, C11H20O

Harmonic vibrations (cm^-1): 28, 49, 101, 117, 148, 210, 223, 248, 256, 268, 314, 362, 374, 375, 424, 467, 510, 519, 588, 644, 711, 765, 808, 826, 844, 880, 925, 949, 954, 979, 997, 1010, 1024, 1042, 1077, 1114, 1125, 1142, 1145, 1154, 1178, 1197, 1228, 1252, 1269, 1295, 1316, 1318, 1345, 1348, 1362, 1382, 1391, 1393, 1398, 1402, 1409, 1418, 1420, 1473, 1483, 1485, 1489, 1493, 1498, 1505, 1507, 1512, 1529, 1766, 2997, 3005, 3010, 3018, 3023, 3024, 3039, 3041, 3043, 3046, 3051, 3059, 3068, 3085, 3090, 3098, 3107, 3113, 3117, 3161
Zero-point energy: 7.994 eV
Entropy at 298.15 K (vibrations below 60 cm^-1 counted as 60): 462.9 J/(mol K)
Rotational constants (GHz): 1.671, 0.581, 0.516